Geometry and vibrations of CCO[C@]1(C(=O)/C=N/[C@@H]2CCC[C@H](N)C2)C[C@H]2OCCC[C@@]21NO, C17H29N3O4 (computed, gas phase, Å, at the energy minimum)

53
C17H29N3O4
O 0.54 0.68 -3.60
H -0.47 -2.50 -2.27
O -1.14 -2.30 -1.60
H -5.61 -0.94 -0.85
H -2.07 0.80 -3.73
H 0.71 -1.86 1.72
H 4.87 0.04 4.00
H 0.47 5.01 -0.39
H -4.06 -1.30 1.10
H 2.19 -3.69 2.51
C -4.71 -0.34 -0.69
H -1.53 -1.21 0.56
H 3.08 0.96 1.05
H 1.80 0.41 2.13
C 3.13 -1.82 3.08
C 1.58 -2.15 1.13
O -0.82 1.98 -0.81
H 1.23 -2.84 0.36
C -3.10 0.79 -1.77
H 4.56 -0.84 1.83
H 3.89 -2.29 3.71
C 2.66 0.08 1.53
C -1.02 1.01 -1.81
H 2.26 -0.34 -2.04
O -4.29 0.09 -2.00
H -0.54 3.54 -2.15
C -3.66 -1.15 0.09
N 4.17 0.44 3.39
C 2.15 -0.90 0.47
H 3.00 -1.19 -0.17
C 1.33 -0.06 -1.53
H 0.34 3.69 0.78
C -0.09 3.12 -1.24
C 3.69 -0.56 2.44
H -1.13 4.42 0.11
C -2.16 1.39 -2.82
C 0.30 0.55 -2.42
H -3.57 -2.15 -0.35
H -2.27 0.39 0.78
H 2.30 -1.54 3.74
C 2.62 -2.81 2.03
H 0.94 2.83 -1.48
H 3.46 -3.16 1.42
H 3.40 0.74 3.99
H -2.28 2.45 -3.05
C -0.10 4.12 -0.11
H -4.99 0.55 -0.11
N 1.11 -0.26 -0.30
N -1.87 -1.23 -2.21
C -2.26 -0.51 0.15
H -2.81 -1.60 -2.33
C -1.97 -0.11 -1.27
H -3.27 1.55 -1.01

Frequencies (harmonic, cm-1): 15, 16, 37, 42, 50, 80, 83, 98, 104, 110, 148, 149, 167, 194, 214, 228, 241, 251, 266, 273, 287, 299, 315, 323, 328, 338, 362, 376, 398, 403, 433, 449, 466, 473, 500, 516, 538, 556, 568, 625, 640, 670, 714, 729, 797, 808, 822, 844, 855, 866, 867, 889, 892, 899, 921, 926, 949, 962, 966, 976, 1004, 1010, 1019, 1042, 1048, 1055, 1072, 1073, 1086, 1088, 1095, 1122, 1123, 1148, 1153, 1165, 1171, 1180, 1186, 1197, 1212, 1215, 1216, 1235, 1236, 1257, 1282, 1293, 1295, 1308, 1309, 1314, 1323, 1333, 1341, 1350, 1350, 1356, 1372, 1379, 1383, 1386, 1389, 1399, 1404, 1409, 1428, 1437, 1445, 1482, 1485, 1487, 1487, 1492, 1493, 1496, 1499, 1507, 1508, 1512, 1529, 1658, 1691, 1745, 2946, 2998, 2999, 3006, 3013, 3018, 3022, 3023, 3025, 3035, 3041, 3043, 3049, 3065, 3066, 3082, 3087, 3088, 3090, 3100, 3116, 3130, 3133, 3134, 3174, 3482, 3499, 3569, 3828
Zero-point energy: 1214 kJ/mol
Entropy at 298.15 K (vibrations below 60 cm^-1 counted as 60): 684.6 J/(mol K)
Rotational constants (GHz): 0.357, 0.150, 0.132